# Computed bond dissociation enthalpy by substituent (gas phase, 298.15 K, ±0.5 kcal/mol)

{"substituent": "dimethylamino", "molecule": "CN(C)c1cccc(C=O)n1", "product": "CN(C)c1c[c]cc(C=O)n1 + [H]", "bond_dissociation_enthalpy_kcal_per_mol": 112.0}
{"substituent": "bromo", "molecule": "O=Cc1cccc(Br)n1", "product": "O=Cc1c[c]cc(Br)n1 + [H]", "bond_dissociation_enthalpy_kcal_per_mol": 112.7}
{"substituent": "cyclopropyl", "molecule": "O=Cc1cccc(C2CC2)n1", "product": "O=Cc1c[c]cc(C2CC2)n1 + [H]", "bond_dissociation_enthalpy_kcal_per_mol": 110.5}
{"substituent": "cyano", "molecule": "N#Cc1cccc(C=O)n1", "product": "N#Cc1c[c]cc(C=O)n1 + [H]", "bond_dissociation_enthalpy_kcal_per_mol": 113.2}
{"substituent": "isopropyl", "molecule": "CC(C)c1cccc(C=O)n1", "product": "CC(C)c1c[c]cc(C=O)n1 + [H]", "bond_dissociation_enthalpy_kcal_per_mol": 112.1}
{"substituent": "hydroxy", "molecule": "O=Cc1cccc(O)n1", "product": "O=Cc1c[c]cc(O)n1 + [H]", "bond_dissociation_enthalpy_kcal_per_mol": 112.8}
{"substituent": "hydroxymethyl", "molecule": "O=Cc1cccc(CO)n1", "product": "O=Cc1c[c]cc(CO)n1 + [H]", "bond_dissociation_enthalpy_kcal_per_mol": 112.6}
{"substituent": "acetamido", "molecule": "CC(=O)Nc1cccc(C=O)n1", "product": "CC(=O)Nc1c[c]cc(C=O)n1 + [H]", "bond_dissociation_enthalpy_kcal_per_mol": 112.6}
{"substituent": "chloro", "molecule": "O=Cc1cccc(Cl)n1", "product": "O=Cc1c[c]cc(Cl)n1 + [H]", "bond_dissociation_enthalpy_kcal_per_mol": 112.8}
{"substituent": "methoxycarbonyl", "molecule": "COC(=O)c1cccc(C=O)n1", "product": "COC(=O)c1c[c]cc(C=O)n1 + [H]", "bond_dissociation_enthalpy_kcal_per_mol": 112.7}
{"substituent": "nitro", "molecule": "O=Cc1cccc([N+](=O)[O-])n1", "product": "O=Cc1c[c]cc([N+](=O)[O-])n1 + [H]", "bond_dissociation_enthalpy_kcal_per_mol": 113.4}
{"substituent": "ethyl", "molecule": "CCc1cccc(C=O)n1", "product": "CCc1c[c]cc(C=O)n1 + [H]", "bond_dissociation_enthalpy_kcal_per_mol": 112.1}
{"substituent": "aminomethyl", "molecule": "NCc1cccc(C=O)n1", "product": "NCc1c[c]cc(C=O)n1 + [H]", "bond_dissociation_enthalpy_kcal_per_mol": 112.0}
{"substituent": "methylsulfonyl", "molecule": "CS(=O)(=O)c1cccc(C=O)n1", "product": "CS(=O)(=O)c1c[c]cc(C=O)n1 + [H]", "bond_dissociation_enthalpy_kcal_per_mol": 112.8}
{"substituent": "methylthio", "molecule": "CSc1cccc(C=O)n1", "product": "CSc1c[c]cc(C=O)n1 + [H]", "bond_dissociation_enthalpy_kcal_per_mol": 112.4}
{"substituent": "carboxy", "molecule": "O=Cc1cccc(C(=O)O)n1", "product": "O=Cc1c[c]cc(C(=O)O)n1 + [H]", "bond_dissociation_enthalpy_kcal_per_mol": 113.1}
{"substituent": "benzyl", "molecule": "O=Cc1cccc(Cc2ccccc2)n1", "product": "O=Cc1c[c]cc(Cc2ccccc2)n1 + [H]", "bond_dissociation_enthalpy_kcal_per_mol": 112.2}
{"substituent": "amino", "molecule": "Nc1cccc(C=O)n1", "product": "Nc1c[c]cc(C=O)n1 + [H]", "bond_dissociation_enthalpy_kcal_per_mol": 112.3}
{"substituent": "acetoxy", "molecule": "CC(=O)Oc1cccc(C=O)n1", "product": "CC(=O)Oc1c[c]cc(C=O)n1 + [H]", "bond_dissociation_enthalpy_kcal_per_mol": 112.9}
{"substituent": "vinyl", "molecule": "C=Cc1cccc(C=O)n1", "product": "C=Cc1c[c]cc(C=O)n1 + [H]", "bond_dissociation_enthalpy_kcal_per_mol": 112.3}
{"substituent": "phenyl", "molecule": "O=Cc1cccc(-c2ccccc2)n1", "product": "O=Cc1c[c]cc(-c2ccccc2)n1 + [H]", "bond_dissociation_enthalpy_kcal_per_mol": 112.2}
{"substituent": "acetyl", "molecule": "CC(=O)c1cccc(C=O)n1", "product": "CC(=O)c1c[c]cc(C=O)n1 + [H]", "bond_dissociation_enthalpy_kcal_per_mol": 112.4}
{"substituent": "methoxy", "molecule": "COc1cccc(C=O)n1", "product": "COc1c[c]cc(C=O)n1 + [H]", "bond_dissociation_enthalpy_kcal_per_mol": 112.6}
{"substituent": "trifluoromethyl", "molecule": "O=Cc1cccc(C(F)(F)F)n1", "product": "O=Cc1c[c]cc(C(F)(F)F)n1 + [H]", "bond_dissociation_enthalpy_kcal_per_mol": 113.0}
{"substituent": "formyl", "molecule": "O=Cc1cccc(C=O)n1", "product": "O=Cc1c[c]cc(C=O)n1 + [H]", "bond_dissociation_enthalpy_kcal_per_mol": 112.6}
{"substituent": "fluoro", "molecule": "O=Cc1cccc(F)n1", "product": "O=Cc1c[c]cc(F)n1 + [H]", "bond_dissociation_enthalpy_kcal_per_mol": 113.1}
{"substituent": "mercapto", "molecule": "O=Cc1cccc(S)n1", "product": "O=Cc1c[c]cc(S)n1 + [H]", "bond_dissociation_enthalpy_kcal_per_mol": 112.5}
{"substituent": "H", "molecule": "O=Cc1ccccn1", "product": "O=Cc1c[c]ccn1 + [H]", "bond_dissociation_enthalpy_kcal_per_mol": 112.3}
{"substituent": "carbamoyl", "molecule": "NC(=O)c1cccc(C=O)n1", "product": "NC(=O)c1c[c]cc(C=O)n1 + [H]", "bond_dissociation_enthalpy_kcal_per_mol": 112.7}
{"substituent": "ethynyl", "molecule": "C#Cc1cccc(C=O)n1", "product": "C#Cc1c[c]cc(C=O)n1 + [H]", "bond_dissociation_enthalpy_kcal_per_mol": 112.6}
{"substituent": "tert-butyl", "molecule": "CC(C)(C)c1cccc(C=O)n1", "product": "CC(C)(C)c1c[c]cc(C=O)n1 + [H]", "bond_dissociation_enthalpy_kcal_per_mol": 112.0}

{"substituent": "chloromethyl", "molecule": "ClCC=C=CC1CO1", "product": "ClC[C]=C=CC1CO1 + [H]", "bond_dissociation_enthalpy_kcal_per_mol": 89.2}
{"substituent": "4-(trifluoromethyl)phenyl", "molecule": "FC(F)(F)c1ccc(C=C=CC2CO2)cc1", "product": "FC(F)(F)c1ccc([C]=C=CC2CO2)cc1 + [H]", "bond_dissociation_enthalpy_kcal_per_mol": 85.8}
{"substituent": "ethynyl", "molecule": "C#CC=C=CC1CO1", "product": "C#C[C]=C=CC1CO1 + [H]", "bond_dissociation_enthalpy_kcal_per_mol": 82.1}
{"substituent": "methoxycarbonyl", "molecule": "COC(=O)C=C=CC1CO1", "product": "COC(=O)[C]=C=CC1CO1 + [H]", "bond_dissociation_enthalpy_kcal_per_mol": 91.6}
{"substituent": "methoxymethyl", "molecule": "COCC=C=CC1CO1", "product": "COC[C]=C=CC1CO1 + [H]", "bond_dissociation_enthalpy_kcal_per_mol": 88.8}
{"substituent": "H", "molecule": "C=C=CC1CO1", "product": "[CH]=C=CC1CO1 + [H]", "bond_dissociation_enthalpy_kcal_per_mol": 89.3}

{"substituent": "fluoromethyl", "molecule": "COP(=O)(O)OCCF", "product": "COP(=O)(O)O[CH]CF + [H]", "bond_dissociation_enthalpy_kcal_per_mol": 98.0}
{"substituent": "4-fluorophenyl", "molecule": "COP(=O)(O)OCc1ccc(F)cc1", "product": "COP(=O)(O)O[CH]c1ccc(F)cc1 + [H]", "bond_dissociation_enthalpy_kcal_per_mol": 87.8}
{"substituent": "trimethylsilyl", "molecule": "COP(=O)(O)OC[Si](C)(C)C", "product": "COP(=O)(O)O[CH][Si](C)(C)C + [H]", "bond_dissociation_enthalpy_kcal_per_mol": 94.4}
{"substituent": "chloro", "molecule": "COP(=O)(O)OCCl", "product": "COP(=O)(O)O[CH]Cl + [H]", "bond_dissociation_enthalpy_kcal_per_mol": 98.7}
{"substituent": "ethynyl", "molecule": "C#CCOP(=O)(O)OC", "product": "C#C[CH]OP(=O)(O)OC + [H]", "bond_dissociation_enthalpy_kcal_per_mol": 87.7}
{"substituent": "isopropenyl", "molecule": "C=C(C)COP(=O)(O)OC", "product": "C=C(C)[CH]OP(=O)(O)OC + [H]", "bond_dissociation_enthalpy_kcal_per_mol": 85.1}
{"substituent": "4-(trifluoromethyl)phenyl", "molecule": "COP(=O)(O)OCc1ccc(C(F)(F)F)cc1", "product": "COP(=O)(O)O[CH]c1ccc(C(F)(F)F)cc1 + [H]", "bond_dissociation_enthalpy_kcal_per_mol": 87.1}
{"substituent": "4-chlorophenyl", "molecule": "COP(=O)(O)OCc1ccc(Cl)cc1", "product": "COP(=O)(O)O[CH]c1ccc(Cl)cc1 + [H]", "bond_dissociation_enthalpy_kcal_per_mol": 86.6}
{"substituent": "4-aminophenyl", "molecule": "COP(=O)(O)OCc1ccc(N)cc1", "product": "COP(=O)(O)O[CH]c1ccc(N)cc1 + [H]", "bond_dissociation_enthalpy_kcal_per_mol": 87.6}
{"substituent": "4-nitrophenyl", "molecule": "COP(=O)(O)OCc1ccc([N+](=O)[O-])cc1", "product": "COP(=O)(O)O[CH]c1ccc([N+](=O)[O-])cc1 + [H]", "bond_dissociation_enthalpy_kcal_per_mol": 85.4}
{"substituent": "isopropyl", "molecule": "COP(=O)(O)OCC(C)C", "product": "COP(=O)(O)O[CH]C(C)C + [H]", "bond_dissociation_enthalpy_kcal_per_mol": 98.8}
{"substituent": "hydroxymethyl", "molecule": "COP(=O)(O)OCCO", "product": "COP(=O)(O)O[CH]CO + [H]", "bond_dissociation_enthalpy_kcal_per_mol": 100.2}
{"substituent": "phenyl", "molecule": "COP(=O)(O)OCc1ccccc1", "product": "COP(=O)(O)O[CH]c1ccccc1 + [H]", "bond_dissociation_enthalpy_kcal_per_mol": 86.8}
{"substituent": "difluoromethyl", "molecule": "COP(=O)(O)OCC(F)F", "product": "COP(=O)(O)O[CH]C(F)F + [H]", "bond_dissociation_enthalpy_kcal_per_mol": 100.2}
{"substituent": "2-thienyl", "molecule": "COP(=O)(O)OCc1cccs1", "product": "COP(=O)(O)O[CH]c1cccs1 + [H]", "bond_dissociation_enthalpy_kcal_per_mol": 87.0}
{"substituent": "propynyl", "molecule": "CC#CCOP(=O)(O)OC", "product": "CC#C[CH]OP(=O)(O)OC + [H]", "bond_dissociation_enthalpy_kcal_per_mol": 88.1}
{"substituent": "methoxy", "molecule": "COCOP(=O)(O)OC", "product": "CO[CH]OP(=O)(O)OC + [H]", "bond_dissociation_enthalpy_kcal_per_mol": 98.5}
{"substituent": "cyanomethyl", "molecule": "COP(=O)(O)OCCC#N", "product": "COP(=O)(O)O[CH]CC#N + [H]", "bond_dissociation_enthalpy_kcal_per_mol": 101.1}
{"substituent": "cyano", "molecule": "COP(=O)(O)OCC#N", "product": "COP(=O)(O)O[CH]C#N + [H]", "bond_dissociation_enthalpy_kcal_per_mol": 91.3}
{"substituent": "4-cyanophenyl", "molecule": "COP(=O)(O)OCc1ccc(C#N)cc1", "product": "COP(=O)(O)O[CH]c1ccc(C#N)cc1 + [H]", "bond_dissociation_enthalpy_kcal_per_mol": 85.4}
{"substituent": "dimethylamino", "molecule": "COP(=O)(O)OCN(C)C", "product": "COP(=O)(O)O[CH]N(C)C + [H]", "bond_dissociation_enthalpy_kcal_per_mol": 97.0}
{"substituent": "propargyl", "molecule": "C#CCCOP(=O)(O)OC", "product": "C#CC[CH]OP(=O)(O)OC + [H]", "bond_dissociation_enthalpy_kcal_per_mol": 100.0}
{"substituent": "aminomethyl", "molecule": "COP(=O)(O)OCCN", "product": "COP(=O)(O)O[CH]CN + [H]", "bond_dissociation_enthalpy_kcal_per_mol": 98.4}
{"substituent": "cyclopropyl", "molecule": "COP(=O)(O)OCC1CC1", "product": "COP(=O)(O)O[CH]C1CC1 + [H]", "bond_dissociation_enthalpy_kcal_per_mol": 96.8}
{"substituent": "2-oxopropyl", "molecule": "COP(=O)(O)OCCC(C)=O", "product": "COP(=O)(O)O[CH]CC(C)=O + [H]", "bond_dissociation_enthalpy_kcal_per_mol": 98.2}
{"substituent": "2-furyl", "molecule": "COP(=O)(O)OCc1ccco1", "product": "COP(=O)(O)O[CH]c1ccco1 + [H]", "bond_dissociation_enthalpy_kcal_per_mol": 86.9}
{"substituent": "4-pyridyl", "molecule": "COP(=O)(O)OCc1ccncc1", "product": "COP(=O)(O)O[CH]c1ccncc1 + [H]", "bond_dissociation_enthalpy_kcal_per_mol": 86.7}
{"substituent": "dihydroxyboryl", "molecule": "COP(=O)(O)OCB(O)O", "product": "COP(=O)(O)O[CH]B(O)O + [H]", "bond_dissociation_enthalpy_kcal_per_mol": 92.7}
{"substituent": "H", "molecule": "COP(=O)(O)OC", "product": "[CH2]OP(=O)(O)OC + [H]", "bond_dissociation_enthalpy_kcal_per_mol": 100.1}
{"substituent": "methylsulfonyl", "molecule": "COP(=O)(O)OCS(C)(=O)=O", "product": "COP(=O)(O)O[CH]S(C)(=O)=O + [H]", "bond_dissociation_enthalpy_kcal_per_mol": 97.7}
{"substituent": "4-methoxyphenyl", "molecule": "COc1ccc(COP(=O)(O)OC)cc1", "product": "COc1ccc([CH]OP(=O)(O)OC)cc1 + [H]", "bond_dissociation_enthalpy_kcal_per_mol": 87.2}
{"substituent": "cyclobutyl", "molecule": "COP(=O)(O)OCC1CCC1", "product": "COP(=O)(O)O[CH]C1CCC1 + [H]", "bond_dissociation_enthalpy_kcal_per_mol": 97.5}
{"substituent": "dimethylphosphino", "molecule": "COP(=O)(O)OCP(C)C", "product": "COP(=O)(O)O[CH]P(C)C + [H]", "bond_dissociation_enthalpy_kcal_per_mol": 96.1}
{"substituent": "methoxycarbonyl", "molecule": "COC(=O)COP(=O)(O)OC", "product": "COC(=O)[CH]OP(=O)(O)OC + [H]", "bond_dissociation_enthalpy_kcal_per_mol": 93.2}
{"substituent": "methylthio", "molecule": "COP(=O)(O)OCSC", "product": "COP(=O)(O)O[CH]SC + [H]", "bond_dissociation_enthalpy_kcal_per_mol": 96.5}
{"substituent": "mercapto", "molecule": "COP(=O)(O)OCS", "product": "COP(=O)(O)O[CH]S + [H]", "bond_dissociation_enthalpy_kcal_per_mol": 98.2}
{"substituent": "trifluoromethyl", "molecule": "COP(=O)(O)OCC(F)(F)F", "product": "COP(=O)(O)O[CH]C(F)(F)F + [H]", "bond_dissociation_enthalpy_kcal_per_mol": 100.1}
{"substituent": "vinyl", "molecule": "C=CCOP(=O)(O)OC", "product": "C=C[CH]OP(=O)(O)OC + [H]", "bond_dissociation_enthalpy_kcal_per_mol": 83.4}
{"substituent": "carbamoyl", "molecule": "COP(=O)(O)OCC(N)=O", "product": "COP(=O)(O)O[CH]C(N)=O + [H]", "bond_dissociation_enthalpy_kcal_per_mol": 92.9}
{"substituent": "acetoxy", "molecule": "COP(=O)(O)OCOC(C)=O", "product": "COP(=O)(O)O[CH]OC(C)=O + [H]", "bond_dissociation_enthalpy_kcal_per_mol": 101.2}